# Calculated electron affinities of radicals (gas phase, 298.15 K, machine-learned potential, ±0.5 kcal/mol)

{"radical": "COCC(=O)[CH]N(C)C", "anion": "COCC(=O)[CH-]N(C)C", "electron_affinity_kcal_per_mol": 28.3}
{"radical": "CO[CH]C(=O)CN(C)C", "anion": "CO[CH-]C(=O)CN(C)C", "electron_affinity_kcal_per_mol": 36.8}
{"radical": "O=C1C[C]1S", "anion": "O=C1C[C-]1S", "electron_affinity_kcal_per_mol": 47.9}
{"radical": "NCCC[S]", "anion": "NCCC[S-]", "electron_affinity_kcal_per_mol": 49.4}
{"radical": "O=C1CC1[S]", "anion": "O=C1CC1[S-]", "electron_affinity_kcal_per_mol": 54.4}
{"radical": "[CH2]C(=O)C1C=C(C#N)C1", "anion": "[CH2-]C(=O)C1C=C(C#N)C1", "electron_affinity_kcal_per_mol": 55.3}
{"radical": "CC(=O)[C]1C=C(C#N)C1", "anion": "CC(=O)[C-]1C=C(C#N)C1", "electron_affinity_kcal_per_mol": 55.9}
{"radical": "OB(O)C1C=C1[S]", "anion": "OB(O)C1C=C1[S-]", "electron_affinity_kcal_per_mol": 61.2}
{"radical": "[CH2]S(=O)(=O)CC(=O)c1cccc(C(=O)O)c1", "anion": "[CH2-]S(=O)(=O)CC(=O)c1cccc(C(=O)O)c1", "electron_affinity_kcal_per_mol": 62.7}
{"radical": "[O]B(O)C1C=C1S", "anion": "[O-]B(O)C1C=C1S", "electron_affinity_kcal_per_mol": 67.9}
{"radical": "CS(=O)(=O)[CH]C(=O)c1cccc(C(=O)O)c1", "anion": "CS(=O)(=O)[CH-]C(=O)c1cccc(C(=O)O)c1", "electron_affinity_kcal_per_mol": 80.7}
{"radical": "CS(=O)(=O)CC(=O)c1cccc(C([O])=O)c1", "anion": "CS(=O)(=O)CC(=O)c1cccc(C(=O)[O-])c1", "electron_affinity_kcal_per_mol": 93.3}